Computed positions (nm) and forces (kJ/mol/nm, ±9), distorted molecules. Atoms in the order of the SMILES, hydrogens last

CC(=O)NC=C=CCc1ccccc1

Energy above the relaxed shape: 1120.2 kJ/mol

27
positions, forces
C 0.0520 -0.3404 0.2370 24525 -3356 -1726
C 0.1467 -0.2022 0.1991 -17353 -3685 1743
O 0.2536 -0.1906 0.2059 15117 883 81
N 0.0561 -0.1021 0.1918 886 2838 -1372
C 0.1141 0.0335 0.1481 -5186 -3906 1639
C 0.0173 0.1159 0.1374 -2518 7521 -1538
C -0.0543 0.2461 0.1159 4924 -10335 -5866
C -0.1184 0.2667 -0.0110 5234 1139 -5075
C -0.0769 0.1546 -0.1260 -2863 -748 3198
C -0.1722 0.0438 -0.1302 12002 147 -6010
C -0.1310 -0.0495 -0.2292 3407 1579 -541
C -0.0084 -0.0584 -0.3111 -1503 9407 6365
C 0.0862 0.0758 -0.2944 -3950 -6732 60
C 0.0435 0.1555 -0.1926 1931 2732 -360
H -0.0280 -0.3272 0.2487 -20156 2712 196
H 0.1262 -0.4230 0.1778 -3221 1592 1448
H 0.0685 -0.3566 0.3478 1119 -29 -839
H -0.0454 -0.1112 0.1937 807 -232 -274
H 0.2123 0.0317 0.1624 3847 555 -89
H -0.0731 0.2845 0.1967 -2244 4609 7922
H -0.0732 0.3659 -0.0646 -700 -1662 1362
H -0.2159 0.2909 -0.0120 -3520 169 166
H -0.2479 0.0810 -0.0950 -8721 1714 3639
H -0.1963 -0.1194 -0.2476 -3253 -3981 -972
H 0.0195 -0.1274 -0.3734 936 -3830 -3243
H 0.1774 0.0527 -0.3441 803 1174 -77
H 0.1095 0.2419 -0.1733 -351 -270 165

N/N=C\c1ccc(Cl)cc1

Energy above the relaxed shape: 322.7 kJ/mol

17
positions, forces
N 0.0709 0.0452 0.2782 1094 -4693 -519
N 0.0841 0.1606 0.2195 -1870 3704 -5658
C 0.0400 0.1741 0.0900 468 -3520 2604
C -0.0076 0.0556 -0.0059 1734 4219 6007
C -0.0744 -0.0461 0.0513 1509 -1371 -9587
C -0.0978 -0.1437 -0.0560 -5754 -4658 7346
C -0.0779 -0.1473 -0.1838 2764 4272 -3667
Cl -0.1288 -0.2588 -0.3051 66 149 651
C -0.0045 -0.0217 -0.2244 -1095 -2956 831
C 0.0343 0.0693 -0.1330 -523 124 -1890
H 0.1023 -0.0421 0.2170 -1047 1981 1180
H 0.1368 0.0471 0.3517 436 -240 1184
H 0.0355 0.2684 0.0456 386 1491 -181
H -0.0906 -0.0574 0.1447 -1539 -869 5663
H -0.1805 -0.2353 -0.0126 2565 2164 -1253
H 0.0235 -0.0043 -0.3207 471 64 -2631
H 0.0811 0.1605 -0.1644 336 139 -82

O=C(O)CCSC[C@@H]1CO1

Energy above the relaxed shape: 111.2 kJ/mol

20
positions, forces
O -0.2388 0.1207 0.2140 -2446 -2288 2797
C -0.1623 0.1712 0.1439 3387 1843 -2872
O -0.1898 0.2882 0.0834 1227 200 -658
C -0.0228 0.1201 0.1001 -450 1923 244
C -0.0042 -0.0141 0.1499 1441 -2826 3280
S 0.1674 -0.0811 0.1288 -582 801 -394
C 0.1758 -0.0744 -0.0518 1244 -5853 1519
C 0.0697 -0.1642 -0.1114 -113 3117 -2397
C 0.0231 -0.1367 -0.2502 964 2038 -845
O -0.0562 -0.0960 -0.1400 235 -497 509
H -0.2728 0.3143 0.1190 -1233 499 339
H 0.0611 0.1841 0.1374 -926 -117 -173
H -0.0202 0.1261 -0.0083 -35 -85 -121
H -0.0106 -0.0244 0.2670 -151 597 -2041
H -0.0723 -0.0892 0.1140 -352 -19 -377
H 0.2773 -0.1191 -0.0770 -1042 275 364
H 0.1778 0.0133 -0.0962 -348 4357 -1609
H 0.0618 -0.2632 -0.0887 -212 -2266 1348
H 0.0737 -0.0447 -0.3055 -1094 -2111 888
H -0.0238 -0.2153 -0.3114 488 411 201